## Electron affinities of radicals, computed (isolated molecules, 298.15 K, from a machine-learned potential, ±2 kJ/mol)

radical,anion,electron affinity (kJ/mol)
C#CN1CCN(C([CH2])=O)CC1,C#CN1CCN(C([CH2-])=O)CC1,182
[C]#CN1CCN(C(C)(C)C)CC1,[C-]#CN1CCN(C(C)(C)C)CC1,190
[C]#CN1CCN(C(=O)OC)CC1,[C-]#CN1CCN(C(=O)OC)CC1,213
[C]#CN1CCN(C#C)CC1,[C-]#CN1CCN(C#C)CC1,213
[C]#CN1CCN(C(C)=O)CC1,[C-]#CN1CCN(C(C)=O)CC1,222
[C]#CN1CCN(C(=O)O)CC1,[C-]#CN1CCN(C(=O)O)CC1,223
[C]#CN1CCN(C#N)CC1,[C-]#CN1CCN(C#N)CC1,244
C#CN1CCN(C([O])=O)CC1,C#CN1CCN(C(=O)[O-])CC1,348